# Computed proton affinities (gas phase, 298.15 K, machine-learned potential, ±0.4 kcal/mol)

## CC(O)(O)C1CO1

ion formed,atom,proton affinity (kcal/mol)
CC(O)(O)C1C[OH+]1,O,194.5
CC(O)([OH2+])C1CO1,O,192.1

## COC=CC(F)F

ion formed,atom,proton affinity (kcal/mol)
C[OH+]C=CC(F)F,O,173.4

## CCCP

ion formed,atom,proton affinity (kcal/mol)
CCC[PH3+],P,207.5

## COCC1CCCC1

ion formed,atom,proton affinity (kcal/mol)
C[OH+]CC1CCCC1,O,197.8